## Bond strengths of CC(=O)OC(CN)CO (calculated, gas phase, 298.15 K, from a machine-learned potential, ±2 kJ/mol)

bond,radicals formed,bond dissociation enthalpy (kJ/mol)
C-C,[CH3] (methyl radical) + NCC(CO)O[C]=O,395.3
C-O,C[C]=O (acetyl radical) + NCC([O])CO,417.5
C-O,CC([O])=O + NC[CH]CO,379.5
C-C,CC(=O)O[CH]CO + [CH2]N,352.0
C-N,[CH2]C(CO)OC(C)=O + [NH2] (amino radical),367.0
C-C,CC(=O)O[CH]CN + [CH2]O,372.0
C-O,[CH2]C(CN)OC(C)=O + [OH] (hydroxyl radical),404.4
C-H,[CH2]C(=O)OC(CN)CO + [H] (hydrogen atom),414.9
C-H,CC(=O)O[C](CN)CO + [H] (hydrogen atom),414.8
C-H,CC(=O)OC([CH]N)CO + [H] (hydrogen atom),378.3
N-H,CC(=O)OC(C[NH])CO + [H] (hydrogen atom),421.1
C-H,CC(=O)OC([CH]O)CN + [H] (hydrogen atom),385.7
O-H,CC(=O)OC(CN)C[O] + [H] (hydrogen atom),447.7